Bonds broken and formed (calculated, gas phase, 298.15 K, bond dissociation enthalpies in kJ/mol, ±2 kJ/mol)

C#Cc1cccnn1 + bromine, BrBr -> C#Cc1ccc(Br)nn1 + hydrogen bromide, Br; broken C-H in C#Cc1cccnn1 457.4, Br-Br in bromine, BrBr 192.5; formed C-Br in C#Cc1ccc(Br)nn1 325.3, H-Br in hydrogen bromide, Br 364.7; ΔH 649.9 - 690.0 = -40.1 kJ/mol